Reaction enthalpies from bond strengths, calculated (gas phase, 298.15 K, bond dissociation enthalpies in kJ/mol, from a machine-learned potential, ±3 kJ/mol):

COC(=O)C1CCCC(OC(C)=O)C1 + CCl → COC(=O)C1CCCC(C)C1 + CC(=O)OCl
Broken: C-O in COC(=O)C1CCCC(OC(C)=O)C1 379, C-Cl in CCl 350
Formed: C-C in COC(=O)C1CCCC(C)C1 374, O-Cl in CC(=O)OCl 197
ΔH = 729 - 571 = 158 kJ/mol